# Enthalpies of isomers, calculated (isolated molecules, 298.15 K)

## C16H21N4OP (±1.3 kJ/mol)

isomer: enthalpy above the lowest of these (kJ/mol)
CO/C(=N/c1ncc(C(C)C)cc1P(C)C)c1ncccn1: 0
CO/C(=N\c1ncc(C(C)C)cc1P(C)C)c1ncccn1: 25

## C2H5F2N (±1 kJ/mol)

NCC(F)F: 0
N[C@@H](F)CF: 4
FCNCF: 21

## C7H9F3N4O3S2 (±1.2 kJ/mol)

N[C@@H]1C[C@@H](OC(F)(F)F)C[C@H]1S(=O)(=O)c1nnns1: 0
N[C@@H]1C[C@@H](OC(F)(F)F)C[C@@H]1S(=O)(=O)c1nnns1: 2
N[C@@H]1C[C@H](OC(F)(F)F)C[C@H]1S(=O)(=O)c1nnns1: 2
N[C@@H]1C[C@H](OC(F)(F)F)C[C@@H]1S(=O)(=O)c1nnns1: 8

## C11H10N2S (±3 kJ/mol)

Cc1ccc(-c2nccc(S)n2)cc1: 0
CSc1nccc(-c2ccccc2)n1: 19
Sc1cnc(Cc2ccccc2)cn1: 50
C=C(C)c1nccc(-c2cccs2)n1: 70
N#CCCSCc1ccc(C#N)cc1: 74
C=CCc1nccc(-c2cccs2)n1: 91

## C5H8OSi (±1.4 kJ/mol)

CC#C[SiH2]CC=O: 0
O=C/C=C/C=C/[SiH3]: 0
C=C/C=C/C(=O)[SiH3]: 23
C#C/C=C(\O)C[SiH3]: 71
CC#CCC(=O)[SiH3]: 84
[SiH3]C#CC[C@@H]1CO1: 140
CC#C[C@@H]1O[C@H]1[SiH3]: 176
C#CC[C@@H]1O[C@H]1[SiH3]: 182

## C7H10O3 (±0.8 kJ/mol)

C=CCOC/C=C/C(=O)O: 0
C=CCOC/C=C\C(=O)O: 5

## C8H9NO3 (±0.9 kJ/mol)

CC(=O)OCC(=O)/C=C/CC#N: 0
CC(=O)OCC(=O)/C=C\CC#N: 6

## C15H20BrFN2O3 (±1.3 kJ/mol)

CC(C)(CCN)c1cccnc1OC(=O)[C@@H]1C[C@H](Br)[C@@H](F)O1: 0
CC(C)(CCN)c1cccnc1OC(=O)[C@@H]1C[C@@H](Br)[C@H](F)O1: 1
CC(C)(CCN)c1cccnc1OC(=O)[C@@H]1C[C@@H](Br)[C@@H](F)O1: 3
CC(C)(CCN)c1cccnc1OC(=O)[C@@H]1C[C@H](Br)[C@H](F)O1: 6